Computed conformers (gas phase, atoms numbered as in the SMILES, hydrogens last, ±0.1 kcal/mol):

COC(=O)c1cccc(C(=O)NC[N+](=O)[O-])c1

conformer	shape	relative energy (kcal/mol)
1	C1-O2-C3-O4 0°; O2-C3-C5-C6 -1°; C8-C9-C10-O11 18°; C9-C10-N12-C13 173°; C10-N12-C13-N14 -76°	0.00
2	C1-O2-C3-O4 0°; O2-C3-C5-C6 -179°; C8-C9-C10-O11 -19°; C9-C10-N12-C13 -172°; C10-N12-C13-N14 76°	0.37
3	C1-O2-C3-O4 0°; O2-C3-C5-C6 180°; C8-C9-C10-O11 159°; C9-C10-N12-C13 -172°; C10-N12-C13-N14 76°	0.78
4	C1-O2-C3-O4 -1°; O2-C3-C5-C6 -180°; C8-C9-C10-O11 26°; C9-C10-N12-C13 -168°; C10-N12-C13-N14 85°	0.81
5	C1-O2-C3-O4 0°; O2-C3-C5-C6 -1°; C8-C9-C10-O11 159°; C9-C10-N12-C13 -172°; C10-N12-C13-N14 77°	1.38

COCNC(=O)c1cccc(Br)c1

conformer	shape	relative energy (kcal/mol)
1	C1-O2-C3-N4 70°; O2-C3-N4-C5 -99°; C3-N4-C5-O6 -3°; N4-C5-C7-C8 -158°	0.00
2	C1-O2-C3-N4 -71°; O2-C3-N4-C5 102°; C3-N4-C5-O6 5°; N4-C5-C7-C8 -154°	0.13
3	C1-O2-C3-N4 -70°; O2-C3-N4-C5 103°; C3-N4-C5-O6 4°; N4-C5-C7-C8 26°	0.24
4	C1-O2-C3-N4 179°; O2-C3-N4-C5 -179°; C3-N4-C5-O6 -4°; N4-C5-C7-C8 -158°	3.25
5	C1-O2-C3-N4 -178°; O2-C3-N4-C5 -178°; C3-N4-C5-O6 4°; N4-C5-C7-C8 -20°	3.31

COCNC(=O)c1cccc(C(C)(C)C)c1

conformer	shape	relative energy (kcal/mol)
1	C1-O2-C3-N4 69°; O2-C3-N4-C5 -102°; C3-N4-C5-O6 -6°; N4-C5-C7-C8 -26°; C10-C11-C12-C13 -121°	0.00
2	C1-O2-C3-N4 -71°; O2-C3-N4-C5 99°; C3-N4-C5-O6 6°; N4-C5-C7-C8 12°; C10-C11-C12-C13 -1°	0.12
3	C1-O2-C3-N4 70°; O2-C3-N4-C5 -98°; C3-N4-C5-O6 -5°; N4-C5-C7-C8 -156°; C10-C11-C12-C13 -60°	0.14
4	C1-O2-C3-N4 70°; O2-C3-N4-C5 -99°; C3-N4-C5-O6 -4°; N4-C5-C7-C8 -157°; C10-C11-C12-C13 -120°	0.19
5	C1-O2-C3-N4 -70°; O2-C3-N4-C5 102°; C3-N4-C5-O6 6°; N4-C5-C7-C8 -155°; C10-C11-C12-C13 -179°	0.26

COCNC(=O)c1cccc(C)c1

conformer	shape	relative energy (kcal/mol)
1	C1-O2-C3-N4 70°; O2-C3-N4-C5 -102°; C3-N4-C5-O6 -5°; N4-C5-C7-C8 -25°	0.00
2	C1-O2-C3-N4 70°; O2-C3-N4-C5 -102°; C3-N4-C5-O6 -5°; N4-C5-C7-C8 155°	0.13
3	C1-O2-C3-N4 -178°; O2-C3-N4-C5 -178°; C3-N4-C5-O6 5°; N4-C5-C7-C8 -20°	3.24
4	C1-O2-C3-N4 179°; O2-C3-N4-C5 -180°; C3-N4-C5-O6 -5°; N4-C5-C7-C8 -157°	3.38